Calculated dissociation curves (gas phase, molecules kept rigid in the shapes that they have in contact, zero with the same shapes far apart, from a machine-learned potential, ±0.4 kJ/mol)

C[S@@](=O)/C=C/S and NC=O, S···H

distance (Å): interaction energy (kJ/mol)
2.22: -24
2.42: -33
2.62: -35
2.82: -33
3.02: -31
3.32: -26
3.62: -21
4.12: -15
4.62: -11
5.62: -6
6.62: -4
8.62: -2

CC(=S)C(N)=O and Clc1ccccc1, S···C

3.17: -11
3.37: -21
3.57: -23
3.77: -22
3.97: -19
4.27: -15
4.57: -11
5.07: -6
5.57: -4
6.57: -1
7.57: -1
9.57: 0

SC[C@@H]1CO1 and c1ccncc1, S···N

3.13: -14
3.33: -22
3.53: -24
3.73: -23
3.93: -20
4.23: -17
4.53: -13
5.03: -9
5.53: -6
6.53: -3
7.53: -2
9.53: -1

C#C[C@@H]1CN1 and CS, N···S

3.05: -9
3.25: -17
3.45: -19
3.65: -18
3.85: -16
4.15: -12
4.45: -9
4.95: -5
5.45: -3
6.45: -1
7.45: -1
9.45: 0